## Conformers of COC/C=C\CNC(C)=O (calculated, gas phase, atoms numbered as in the SMILES, hydrogens last, ±0.4 kJ/mol)

{"conformer": "1", "shape": "C1-O2-C3-C4 180°; O2-C3-C4-C5 -60°; C4-C5-C6-N7 89°; C5-C6-N7-C8 94°; C6-N7-C8-C9 -172°; hydrogen bond N7-H···O2 2.28 Å", "energy_above_the_lowest_kj_per_mol": 0.00}
{"conformer": "2", "shape": "C1-O2-C3-C4 -180°; O2-C3-C4-C5 89°; C4-C5-C6-N7 -57°; C5-C6-N7-C8 -170°; C6-N7-C8-C9 -177°; hydrogen bond N7-H···O2 2.08 Å", "energy_above_the_lowest_kj_per_mol": 0.84}
{"conformer": "3", "shape": "C1-O2-C3-C4 -67°; O2-C3-C4-C5 -80°; C4-C5-C6-N7 66°; C5-C6-N7-C8 140°; C6-N7-C8-C9 180°; hydrogen bond N7-H···O2 2.05 Å", "energy_above_the_lowest_kj_per_mol": 2.54}
{"conformer": "4", "shape": "C1-O2-C3-C4 175°; O2-C3-C4-C5 135°; C4-C5-C6-N7 105°; C5-C6-N7-C8 -81°; C6-N7-C8-C9 175°", "energy_above_the_lowest_kj_per_mol": 3.33}
{"conformer": "5", "shape": "C1-O2-C3-C4 71°; O2-C3-C4-C5 -117°; C4-C5-C6-N7 118°; C5-C6-N7-C8 91°; C6-N7-C8-C9 -174°", "energy_above_the_lowest_kj_per_mol": 5.76}